Calculated geometry (gas phase, Å, at the energy minimum)

19
C5H10O2S2
C 1.96 -0.28 0.68
H 2.40 -0.59 -0.28
H -1.43 1.30 -1.66
H 1.93 1.31 2.13
H 0.03 0.41 -1.25
C -1.67 -0.09 -0.01
H -1.19 -0.24 0.96
H -0.03 -2.04 -0.10
S -0.26 2.30 0.18
C -0.85 0.90 -0.83
H -2.23 -1.32 -1.70
S 1.76 2.30 -0.09
O -0.51 -2.03 -0.94
H -2.42 -2.10 -0.13
H 3.43 1.20 1.15
H -2.66 0.30 0.18
C -1.78 -1.44 -0.72
C 2.34 1.09 1.15
O 1.18 -0.99 1.27
SMILES: O=CCSSCCCO

15
C4H7FOS2
H -1.23 -2.03 -2.10
C 1.92 0.97 1.05
C -1.08 -0.14 -1.07
H 2.27 1.82 0.48
H -1.28 0.28 -0.09
H 2.65 0.66 1.79
H -1.70 0.38 -1.80
F -2.65 -1.85 -0.69
H 0.22 0.46 2.37
C 0.59 1.25 1.70
O -0.06 2.24 1.47
S 0.62 0.23 -1.57
C -1.35 -1.62 -1.09
H -0.69 -2.15 -0.41
S 1.75 -0.49 -0.04
SMILES: O=CCSSCCF

25
C10H12OS2
H 1.55 -2.79 -0.21
H -1.02 0.68 -0.67
H -1.98 1.78 -1.68
H 2.18 -1.87 -2.36
C 0.83 0.05 1.37
H 1.83 0.46 1.36
C -0.98 1.55 -1.32
H 2.60 -1.41 0.07
C 1.46 -1.32 -1.75
O -1.12 3.65 -0.18
H 0.06 1.53 2.71
C -1.74 -1.00 1.36
H -0.97 -2.48 0.02
H 0.46 -1.53 -2.12
H -2.23 0.61 2.70
C 0.55 -1.08 0.60
C -0.74 -1.60 0.61
H -2.74 -1.41 1.36
C -0.43 2.74 -0.58
S 1.76 0.46 -2.04
C -1.46 0.14 2.12
C 1.61 -1.70 -0.28
C -0.17 0.65 2.12
S 0.01 1.16 -2.79
H 0.66 2.73 -0.42
SMILES: O=CCSSCCc1ccccc1

15
C3H4F3NO2S2
H 0.98 0.35 -0.63
H -2.83 1.11 1.49
F 3.26 -0.83 -0.51
O -1.18 2.84 1.38
S -0.65 -1.43 -0.58
C 2.10 -1.42 -0.22
N -1.26 2.03 0.47
F 2.19 -2.70 -0.62
H 1.13 -0.78 -1.99
C -2.16 0.85 0.68
S -1.22 -0.60 1.19
O -0.64 2.07 -0.59
F 1.97 -1.42 1.11
C 0.97 -0.70 -0.91
H -2.67 0.66 -0.26
SMILES: O=[N+]([O-])CSSCC(F)(F)F

23
C8H9NO3S2
H -1.70 0.45 2.19
S -3.25 0.86 0.48
H -2.53 1.85 -2.17
C 0.58 0.08 0.74
N -1.06 0.41 -2.50
O -0.76 -0.77 -2.37
C 2.09 -1.21 2.10
C 1.63 0.43 -0.10
H 4.14 -1.22 1.48
O -0.28 1.32 -2.75
O -0.64 0.60 0.41
C 3.15 -0.86 1.27
H 2.26 -1.84 2.96
H 3.72 0.24 -0.48
H 1.43 1.05 -0.95
H -0.01 -1.03 2.51
S -3.48 -0.17 -1.26
C 0.80 -0.74 1.85
C 2.91 -0.04 0.17
H -1.82 -0.96 1.09
H -2.91 0.62 -3.41
C -2.51 0.80 -2.41
C -1.75 0.13 1.14
SMILES: O=[N+]([O-])CSSCOc1ccccc1

25
C9H8F3NO2S2
H -3.43 -0.68 -2.66
N -3.20 0.38 -0.86
C 2.50 -0.16 0.46
H -1.30 -0.07 1.15
O -3.49 -0.63 -0.22
C -0.60 -2.14 -0.43
F 2.32 2.54 2.86
S -0.80 -1.98 -2.24
C 1.95 0.85 1.25
C 0.30 -1.11 0.17
O -3.10 1.50 -0.41
H -1.58 -2.13 0.03
H -3.19 1.11 -2.82
C 2.85 1.92 1.80
S -1.12 -0.00 -2.55
H 0.17 1.67 2.11
C 0.59 0.89 1.50
C -0.24 -0.09 0.96
F 3.10 2.87 0.88
C -2.89 0.19 -2.31
F 4.04 1.43 2.17
H 3.56 -0.18 0.28
C 1.67 -1.13 -0.08
H -0.17 -3.14 -0.33
H 2.09 -1.91 -0.70
SMILES: O=[N+]([O-])CSSCc1ccc(C(F)(F)F)cc1